Relaxed molecules: calculated positions (Å); atoms in no particular order

atom x y z
H1 -0.633 -2.912 -0.373
O2 2.120 0.043 -1.179
H3 4.052 0.893 0.201
C4 -0.542 0.622 -0.584
H5 0.517 2.043 0.632
H6 -2.797 -0.380 -1.809
H7 -2.933 -1.296 -0.299
H8 -0.477 -1.123 -1.964
H9 0.473 0.452 1.324
C10 -2.000 0.747 -0.087
C11 -0.747 -1.791 1.362
H12 -0.410 1.186 -1.509
H13 -2.544 1.642 -0.379
H14 -2.073 0.621 0.992
H15 0.793 -1.944 -0.034
C16 3.114 1.246 0.620
C17 0.573 0.982 0.372
H18 3.034 0.950 1.666
C19 -2.337 -0.562 -0.839
C20 -0.297 -1.935 -0.023
C21 -0.823 -0.857 -0.968
H22 3.088 2.336 0.591
C23 1.956 0.695 -0.169
N24 -1.106 -1.657 2.454

Bonds of each atom but hydrogen, with their lengths:
O2: C23 1.213
C4: C10 1.545, H12 1.091, C17 1.512, C21 1.554
C10: C4 1.545, H13 1.087, H14 1.089, C19 1.547
C11: C20 1.463, N24 1.157
C16: H3 1.086, H18 1.090, H22 1.091, C23 1.506
C17: C4 1.512, H5 1.094, H9 1.094, C23 1.513
C19: H6 1.089, H7 1.089, C10 1.547, C21 1.548
C20: H1 1.091, C11 1.463, H15 1.090, C21 1.527
C21: C4 1.554, H8 1.087, C19 1.548, C20 1.527
C23: O2 1.213, C16 1.506, C17 1.513
N24: C11 1.157

Double bond: O2=C23
Triple bond: C11#N24

SMILES: CC(=O)C[C@@H]1CC[C@@H]1CC#N

Atoms in the order of the SMILES: C16, C23, O2, C17, C4, C10, C19, C21, C20, C11, N24

---

atom x y z
H1 0.549 -1.535 3.121
H2 -2.124 -3.081 -0.457
H3 0.359 -0.693 -2.093
H4 0.875 1.617 1.461
H5 1.463 -1.123 1.652
H6 2.793 2.789 0.431
C7 -1.902 0.716 0.367
C8 1.972 0.734 -2.131
O9 -0.525 -0.513 1.759
C10 0.499 -1.457 2.039
C11 0.891 0.074 -1.552
H12 -1.589 1.355 -1.433
H13 -1.599 1.613 0.912
H14 -3.041 -1.562 -0.411
O15 -0.971 -1.437 -0.330
C16 2.658 1.711 -1.423
H17 3.499 2.220 -1.873
H18 2.277 0.479 -3.137
H19 0.263 -2.429 1.610
C20 2.261 2.032 -0.127
C21 0.493 0.389 -0.255
C22 1.182 1.376 0.452
H23 -2.297 -2.204 1.079
C24 -2.183 -2.096 -0.001
H25 -2.744 0.273 0.892
C26 -0.721 -0.261 0.387
O27 -2.337 1.007 -0.940

Bonds of each atom but hydrogen, with their lengths:
C7: H13 1.092, H25 1.087, C26 1.533, O27 1.408
C8: C11 1.393, C16 1.388, H18 1.082
O9: C10 1.421, C26 1.409
C10: H1 1.086, H5 1.091, O9 1.421, H19 1.088
C11: H3 1.079, C8 1.393, C21 1.393
O15: C24 1.418, C26 1.400
C16: C8 1.388, H17 1.081, C20 1.393
C20: H6 1.080, C16 1.393, C22 1.389
C21: C11 1.393, C22 1.396, C26 1.519
C22: H4 1.082, C20 1.389, C21 1.396
C24: H2 1.087, H14 1.091, O15 1.418, H23 1.091
C26: C7 1.533, O9 1.409, O15 1.400, C21 1.519
O27: C7 1.408, H12 0.961

Aromatic bonds: C8:C11, C8:C16, C11:C21, C16:C20, C20:C22, C21:C22

SMILES: COC(CO)(OC)c1ccccc1

Atoms in the order of the SMILES: C10, O9, C26, C7, O27, O15, C24, C21, C11, C8, C16, C20, C22

---

atom x y z
C1 1.846 2.946 -1.306
H2 -1.072 -2.193 -1.337
C3 -1.541 -2.228 1.361
H4 2.741 2.477 -1.710
C5 0.968 1.936 -0.625
H6 -2.252 1.461 0.347
H7 -0.830 3.088 -0.827
C8 -0.670 0.056 0.699
H9 -2.230 -2.769 1.999
H10 2.557 0.551 -0.228
H11 0.114 -3.629 -1.355
C12 -1.198 1.254 0.214
Br13 0.240 -4.428 1.467
H14 1.137 -1.083 0.930
H15 -2.320 -0.429 2.020
C16 -0.683 -3.061 0.513
H17 2.163 3.719 -0.605
C18 -1.557 -0.886 1.399
C19 -0.534 -2.966 -0.804
C20 0.698 -0.177 0.536
C21 1.499 0.749 -0.116
C22 -0.394 2.173 -0.448
H23 1.318 3.438 -2.123

Bonds of each atom but hydrogen, with their lengths:
C1: H4 1.088, C5 1.502, H17 1.091, H23 1.090
C3: H9 1.084, C16 1.466, C18 1.343
C5: C1 1.502, C21 1.396, C22 1.394
C8: C12 1.396, C18 1.471, C20 1.397
C12: H6 1.082, C8 1.396, C22 1.389
Br13: C16 1.905
C16: C3 1.466, Br13 1.905, C19 1.329
C18: C3 1.343, C8 1.471, H15 1.085
C19: H2 1.082, H11 1.078, C16 1.329
C20: C8 1.397, H14 1.081, C21 1.387
C21: C5 1.396, H10 1.082, C20 1.387
C22: C5 1.394, H7 1.082, C12 1.389

Double bonds: C3=C18, C16=C19
Aromatic bonds: C5:C21, C5:C22, C8:C12, C8:C20, C12:C22, C20:C21

SMILES: C=C(Br)/C=C\c1ccc(C)cc1

Atoms in the order of the SMILES: C19, C16, Br13, C3, C18, C8, C20, C21, C5, C1, C22, C12